Computed bond dissociation enthalpies of CC(=O)OC1CC(Cc2ccccc2)CO1 (gas phase, 298.15 K, ±3 kJ/mol)

bond	radicals formed	bond dissociation enthalpy (kJ/mol)
C-C	CC(=O)OC1C[CH]CO1 + [CH2]c1ccccc1 (benzyl radical)	318.9
C-H	CC(=O)OC1CC([CH]c2ccccc2)CO1 + [H] (hydrogen atom)	369.0
C-O	CC([O])=O + [CH]1CC(Cc2ccccc2)CO1	376.9
C-C	[CH3] (methyl radical) + O=[C]OC1CC(Cc2ccccc2)CO1	390.2
C-H	CC(=O)OC1CC(Cc2ccccc2)[CH]O1 + [H] (hydrogen atom)	397.5
C-H	CC(=O)OC1C[C](Cc2ccccc2)CO1 + [H] (hydrogen atom)	399.9
C-O	C[C]=O (acetyl radical) + [O]C1CC(Cc2ccccc2)CO1	407.7
C-H	CC(=O)OC1[CH]C(Cc2ccccc2)CO1 + [H] (hydrogen atom)	412.1
C-H	[CH2]C(=O)OC1CC(Cc2ccccc2)CO1 + [H] (hydrogen atom)	412.6
C-H	CC(=O)O[C]1CC(Cc2ccccc2)CO1 + [H] (hydrogen atom)	412.8
C-C	[CH2]C1COC(OC(C)=O)C1 + [c]1ccccc1 (phenyl radical)	430.5
C-H	CC(=O)OC1CC(Cc2[c]cccc2)CO1 + [H] (hydrogen atom)	470.2
C-H	CC(=O)OC1CC(Cc2c[c]ccc2)CO1 + [H] (hydrogen atom)	471.0
C-H	CC(=O)OC1CC(Cc2cc[c]cc2)CO1 + [H] (hydrogen atom)	473.6